**Effects of one substituent (calculated, isolated molecules, 298.15 K, machine-learned potential, ±0.02 eV)**

Addition of water to the C≡N bond with O

substituent: molecule; product; reaction enthalpy (eV)
- formyl: N#CC(CC=O)c1ccc(F)cc1; NC(=O)C(CC=O)c1ccc(F)cc1; -0.882
- dimethylamino: CN(C)CC(C#N)c1ccc(F)cc1; CN(C)CC(C(N)=O)c1ccc(F)cc1; -0.846
- H: CC(C#N)c1ccc(F)cc1; CC(C(N)=O)c1ccc(F)cc1; -0.792
- ethyl: CCCC(C#N)c1ccc(F)cc1; CCCC(C(N)=O)c1ccc(F)cc1; -0.785
- 4-aminophenyl: N#CC(Cc1ccc(N)cc1)c1ccc(F)cc1; NC(=O)C(Cc1ccc(N)cc1)c1ccc(F)cc1; -0.778

Bond dissociation enthalpy

substituent: molecule; product; bond dissociation enthalpy (eV)
- dimethylamino: CC(=O)Oc1cncc(N(C)C)c1; CC(=O)Oc1[c]c(N(C)C)cnc1 + [H]; 4.822
- methyl: CC(=O)Oc1cncc(C)c1; CC(=O)Oc1[c]c(C)cnc1 + [H]; 4.893
- amino: CC(=O)Oc1cncc(N)c1; CC(=O)Oc1[c]c(N)cnc1 + [H]; 4.917
- cyclopropyl: CC(=O)Oc1cncc(C2CC2)c1; CC(=O)Oc1[c]c(C2CC2)cnc1 + [H]; 4.931
- cyano: CC(=O)Oc1cncc(C#N)c1; CC(=O)Oc1[c]c(C#N)cnc1 + [H]; 4.966

substituent: molecule; product; bond dissociation enthalpy (eV)
- acetyl: CC(=O)CCCCBr; [CH2]CC(C)=O + [CH2]CBr; 3.803
- trifluoromethyl: FC(F)(F)CCCCBr; [CH2]CC(F)(F)F + [CH2]CBr; 3.808
- hydroxy: OCCCCBr; [CH2]CO + [CH2]CBr; 3.811
- phosphonooxy: O=P(O)(O)OCCCCBr; [CH2]COP(=O)(O)O + [CH2]CBr; 3.854
- sulfooxy: O=S(=O)(O)OCCCCBr; [CH2]COS(=O)(=O)O + [CH2]CBr; 3.913